Heats of reaction, calculated (gas phase, 298.15 K, machine-learned potential, ±4 kJ/mol):

| reaction | type | heat of reaction (kJ/mol) | Gibbs energy of reaction (kJ/mol) | log10 K |
| --- | --- | --- | --- | --- |
| O=[N+]([O-])c1cccc(S(=O)(=O)NCC2CC2)c1 + chlorine, ClCl = O=[N+]([O-])c1cccc(S(=O)(=O)NC(Cl)C2CC2)c1 + hydrogen chloride, Cl | chlorination of a saturated carbon | -132 | -128 | 22.3 |
| O=[N+]([O-])c1cccc(S(=O)(=O)NCC2CC2)c1 + nitric acid, O[N+](=O)[O-] = O=[N+]([O-])c1cccc(S(=O)(=O)NCC2CC2)c1[N+](=O)[O-] + water, O | nitration of the aromatic ring with nitric acid | -71 | -62 | 10.9 |